## Computed electron affinities of radicals (gas phase, 298.15 K, ±0.6 kcal/mol)

radical,anion,electron affinity (kcal/mol)
CC#CCC(=O)[C](O)c1ccccc1,CC#CCC(=O)[C-](O)c1ccccc1,42.3
CC#C[CH]C(=O)C(O)c1ccccc1,CC#C[CH-]C(=O)C(O)c1ccccc1,56.1
CC#CCC(=O)C([O])c1ccccc1,CC#CCC(=O)C([O-])c1ccccc1,64.3